Enthalpies of isomers, computed (gas phase, 298.15 K, machine-learned potential, ±0.7 kcal/mol)

C8H9NO3:

isomer	ΔH relative to the lowest isomer listed (kcal/mol)
N#C[C@@](O)(CO)Cc1ccco1	36.0
N#CCCC(O)(O)c1ccco1	27.8
COC[C@@](O)(C#N)c1ccco1	51.5
CC(=O)/C(Cc1ccco1)=N/O	61.0
C[C@@H](O)c1ccc([N+](=O)[O-])cc1	70.5
CO[C@@](O)(C#N)Cc1ccco1	42.3
O=CCC(O)(O)c1ccncc1	15.8
C#CC[C@@](O)(C#N)COC(C)=O	52.3
C#CCC[C@@](O)(C#N)OC(C)=O	49.0
O=C(O)C[C@@H](O)c1ccncc1	0.0
CC(=O)NC(=O)Cc1ccco1	6.3
O=C(O)[C@@H](O)Cc1ccncc1	1.2

C13H29NSi:

isomer	ΔH relative to the lowest isomer listed (kcal/mol)
CN1C[C@@H](C(C)(C)C)C[C@@H]([Si](C)(C)C)C1	0.0
CC(C)(C)C[Si](C)(C)[C@@H]1CCCNCC1	7.0

C17H17F2N3OS:

isomer	ΔH relative to the lowest isomer listed (kcal/mol)
FC(F)C1(C#Cc2conc2CSc2ncccn2)CCCCC1	80.8
O=C(N[C@@H]1c2cc3ncncc3cc2C[C@H]1F)[C@@H]1CCS[C@@H](F)C1	0.0